Geometry, calculated (gas phase, Å, at the energy minimum):

19
C6H9NO3
H 1.66 0.40 0.19
N 2.03 0.59 -0.73
C -0.05 -0.24 -1.61
H -1.23 1.40 2.32
C 1.14 0.62 -1.77
O 1.33 1.27 -2.79
C -0.31 -1.25 -0.52
H 2.76 1.27 -0.80
O -1.66 -0.09 -3.49
H -0.72 0.00 3.30
H 0.63 -1.77 -0.28
H -1.00 -2.01 -0.88
H 0.42 1.33 2.98
H -1.76 -0.07 0.55
C -0.39 0.74 2.56
C -0.88 -0.68 0.77
H -1.18 -1.49 1.44
C -0.90 -0.15 -2.63
O 0.11 0.11 1.40
SMILES: COCCC(=C=O)C(N)=O

19
C7H11N
H -1.02 -0.58 -1.23
C 0.87 -0.80 0.82
H -0.65 1.05 -1.78
C -2.33 0.53 1.39
H 2.55 0.10 -0.07
H -0.90 1.07 2.79
H 1.31 -1.80 0.84
C -0.16 -0.58 1.64
H -0.50 -1.39 2.29
N -3.44 0.37 1.09
C 1.08 -0.24 -1.61
C 1.47 0.14 -0.18
H 1.69 0.35 -2.30
H -0.64 -0.29 -2.92
C -0.93 0.71 1.77
H 1.17 1.17 0.02
C -0.39 -0.00 -1.90
H 1.34 -1.28 -1.79
H -0.50 1.49 1.14
SMILES: CCC/C=C\CC#N